## Conformers, computed (isolated molecules, atoms numbered as in the SMILES, hydrogens last, machine-learned potential, ±0.004 eV)

### CC/C=N\C(=O)CCN

| conformer | shape | ΔE (eV) |
| --- | --- | --- |
| 1 | C1-C2-C3-N4 -99°; C3-N4-C5-O6 80°; N4-C5-C7-C8 174°; C5-C7-C8-N9 -62°; C7-C8-N9-H20 -167° | 0.000 |
| 2 | C1-C2-C3-N4 -123°; C3-N4-C5-O6 -88°; N4-C5-C7-C8 -172°; C5-C7-C8-N9 61°; C7-C8-N9-H20 -77° | 0.012 |
| 3 | C1-C2-C3-N4 -103°; C3-N4-C5-O6 74°; N4-C5-C7-C8 -178°; C5-C7-C8-N9 68°; C7-C8-N9-H20 172° | 0.034 |
| 4 | C1-C2-C3-N4 -130°; C3-N4-C5-O6 -64°; N4-C5-C7-C8 -52°; C5-C7-C8-N9 -58°; C7-C8-N9-H20 -180° | 0.048 |
| 5 | C1-C2-C3-N4 -100°; C3-N4-C5-O6 71°; N4-C5-C7-C8 142°; C5-C7-C8-N9 -68°; C7-C8-N9-H20 -75° | 0.055 |

### CC/C=N/C(=O)CCO

| conformer | shape | ΔE (eV) |
| --- | --- | --- |
| 1 | C1-C2-C3-N4 2°; C3-N4-C5-O6 54°; N4-C5-C7-C8 -177°; C5-C7-C8-O9 -62°; C7-C8-O9-H20 67°; hydrogen bond O9-H···O6 2.18 Å | 0.000 |
| 2 | C1-C2-C3-N4 0°; C3-N4-C5-O6 44°; N4-C5-C7-C8 -55°; C5-C7-C8-O9 72°; C7-C8-O9-H20 -52°; hydrogen bond O9-H···N4 2.03 Å | 0.025 |
| 3 | C1-C2-C3-N4 -119°; C3-N4-C5-O6 -50°; N4-C5-C7-C8 -175°; C5-C7-C8-O9 -64°; C7-C8-O9-H20 64°; hydrogen bond O9-H···O6 2.14 Å | 0.027 |
| 4 | C1-C2-C3-N4 -121°; C3-N4-C5-O6 -43°; N4-C5-C7-C8 55°; C5-C7-C8-O9 -73°; C7-C8-O9-H20 52°; hydrogen bond O9-H···N4 2.05 Å | 0.058 |
| 5 | C1-C2-C3-N4 -2°; C3-N4-C5-O6 -56°; N4-C5-C7-C8 -153°; C5-C7-C8-O9 71°; C7-C8-O9-H20 -160° | 0.108 |

### CC/C=N\C(=O)CCO

| conformer | shape | ΔE (eV) |
| --- | --- | --- |
| 1 | C1-C2-C3-N4 -105°; C3-N4-C5-O6 78°; N4-C5-C7-C8 -175°; C5-C7-C8-O9 -61°; C7-C8-O9-H20 67°; hydrogen bond O9-H···O6 2.16 Å | 0.000 |
| 2 | C1-C2-C3-N4 -101°; C3-N4-C5-O6 77°; N4-C5-C7-C8 -176°; C5-C7-C8-O9 -61°; C7-C8-O9-H20 68°; hydrogen bond O9-H···O6 2.16 Å | 0.000 |
| 3 | C1-C2-C3-N4 -129°; C3-N4-C5-O6 -83°; N4-C5-C7-C8 175°; C5-C7-C8-O9 62°; C7-C8-O9-H20 -68°; hydrogen bond O9-H···O6 2.16 Å | 0.012 |
| 4 | C1-C2-C3-N4 -104°; C3-N4-C5-O6 64°; N4-C5-C7-C8 -61°; C5-C7-C8-O9 71°; C7-C8-O9-H20 -53°; hydrogen bond O9-H···N4 2.09 Å | 0.061 |
| 5 | C1-C2-C3-N4 -117°; C3-N4-C5-O6 -73°; N4-C5-C7-C8 -134°; C5-C7-C8-O9 66°; C7-C8-O9-H20 -173° | 0.093 |

### CC/C=N/C(=O)CN(C)C

| conformer | shape | ΔE (eV) |
| --- | --- | --- |
| 1 | C1-C2-C3-N4 -1°; C3-N4-C5-O6 -68°; N4-C5-C7-N8 -63°; C5-C7-N8-C9 168° | 0.000 |
| 2 | C1-C2-C3-N4 -119°; C3-N4-C5-O6 -49°; N4-C5-C7-N8 -179°; C5-C7-N8-C9 -66° | 0.014 |
| 3 | C1-C2-C3-N4 -121°; C3-N4-C5-O6 -64°; N4-C5-C7-N8 -58°; C5-C7-N8-C9 -70° | 0.027 |
| 4 | C1-C2-C3-N4 -119°; C3-N4-C5-O6 44°; N4-C5-C7-N8 173°; C5-C7-N8-C9 72° | 0.027 |
| 5 | C1-C2-C3-N4 -1°; C3-N4-C5-O6 1°; N4-C5-C7-N8 180°; C5-C7-N8-C9 -65° | 0.040 |

### CC/C=N\C(=O)COC(F)(F)F

| conformer | shape | ΔE (eV) |
| --- | --- | --- |
| 1 | C1-C2-C3-N4 -122°; C3-N4-C5-O6 -89°; N4-C5-C7-O8 -44°; C5-C7-O8-C9 167°; C7-O8-C9-F10 58° | 0.000 |
| 2 | C1-C2-C3-N4 111°; C3-N4-C5-O6 -83°; N4-C5-C7-O8 -43°; C5-C7-O8-C9 171°; C7-O8-C9-F10 60° | 0.011 |
| 3 | C1-C2-C3-N4 -105°; C3-N4-C5-O6 66°; N4-C5-C7-O8 176°; C5-C7-O8-C9 -92°; C7-O8-C9-F10 -69° | 0.019 |
| 4 | C1-C2-C3-N4 -113°; C3-N4-C5-O6 -70°; N4-C5-C7-O8 -171°; C5-C7-O8-C9 91°; C7-O8-C9-F10 -172° | 0.036 |
| 5 | C1-C2-C3-N4 -103°; C3-N4-C5-O6 66°; N4-C5-C7-O8 180°; C5-C7-O8-C9 -176°; C7-O8-C9-F10 -179° | 0.046 |

### CC/C=N\C(=O)CP(C)C

| conformer | shape | ΔE (eV) |
| --- | --- | --- |
| 1 | C1-C2-C3-N4 -104°; C3-N4-C5-O6 68°; N4-C5-C7-P8 -94°; C5-C7-P8-C9 45° | 0.000 |
| 2 | C1-C2-C3-N4 -125°; C3-N4-C5-O6 -72°; N4-C5-C7-P8 -90°; C5-C7-P8-C9 -76° | 0.005 |
| 3 | C1-C2-C3-N4 -109°; C3-N4-C5-O6 70°; N4-C5-C7-P8 91°; C5-C7-P8-C9 77° | 0.011 |
| 4 | C1-C2-C3-N4 -126°; C3-N4-C5-O6 -74°; N4-C5-C7-P8 94°; C5-C7-P8-C9 -45° | 0.018 |
| 5 | C1-C2-C3-N4 -105°; C3-N4-C5-O6 69°; N4-C5-C7-P8 -86°; C5-C7-P8-C9 78° | 0.074 |